## Conformers (computed, gas phase, atoms numbered as in the SMILES, hydrogens last, from a machine-learned potential, ±0.1 kcal/mol)

### O=C(O)CCCCBr

conformer: shape, energy above the lowest (kcal/mol)
1: O1-C2-O3-H9 0°; O1-C2-C4-C5 9°; C2-C4-C5-C6 69°; C4-C5-C6-C7 -178°; C5-C6-C7-Br8 -66°, 0.00
2: O1-C2-O3-H9 2°; O1-C2-C4-C5 13°; C2-C4-C5-C6 65°; C4-C5-C6-C7 55°; C5-C6-C7-Br8 58°, 0.35
3: O1-C2-O3-H9 0°; O1-C2-C4-C5 98°; C2-C4-C5-C6 -56°; C4-C5-C6-C7 -52°; C5-C6-C7-Br8 -58°, 0.37
4: O1-C2-O3-H9 0°; O1-C2-C4-C5 -1°; C2-C4-C5-C6 179°; C4-C5-C6-C7 -180°; C5-C6-C7-Br8 -180°, 0.78
5: O1-C2-O3-H9 0°; O1-C2-C4-C5 4°; C2-C4-C5-C6 -176°; C4-C5-C6-C7 -179°; C5-C6-C7-Br8 68°, 0.83

17
O=C(O)CCCCBr conformer 1, 0.00 kcal/mol
O -0.54 1.18 1.96
C -0.93 1.64 0.92
O -1.95 2.53 0.86
C -0.37 1.36 -0.44
C 0.64 0.23 -0.45
C 0.01 -1.13 -0.17
C 1.00 -2.26 -0.13
Br 1.83 -2.58 -1.88
H -2.24 2.67 1.77
H 0.08 2.29 -0.79
H -1.20 1.16 -1.12
H 1.41 0.43 0.30
H 1.14 0.20 -1.42
H -0.76 -1.34 -0.92
H -0.48 -1.10 0.81
H 1.83 -2.06 0.54
H 0.54 -3.21 0.13

17
O=C(O)CCCCBr conformer 2, 0.35 kcal/mol
O 0.29 -1.52 1.83
C 0.33 -1.75 0.65
O 1.13 -2.71 0.12
C -0.47 -1.06 -0.42
C -1.16 0.20 0.08
C -0.20 1.32 0.48
C 0.79 1.74 -0.58
Br -0.08 2.34 -2.22
H 1.58 -3.13 0.87
H -1.21 -1.78 -0.76
H 0.17 -0.87 -1.28
H -1.82 0.56 -0.71
H -1.78 -0.04 0.94
H 0.37 1.01 1.36
H -0.79 2.19 0.78
H 1.40 2.58 -0.25
H 1.45 0.92 -0.88

17
O=C(O)CCCCBr conformer 3, 0.37 kcal/mol
O 2.28 -0.04 -0.36
C 1.38 -0.36 -1.10
O 1.37 -0.03 -2.41
C 0.14 -1.10 -0.70
C -1.03 -0.14 -0.47
C -0.74 0.96 0.55
C -0.21 0.47 1.89
Br -1.44 -0.78 2.74
H 2.18 0.46 -2.57
H -0.12 -1.81 -1.48
H 0.36 -1.66 0.21
H -1.88 -0.72 -0.13
H -1.30 0.33 -1.42
H -1.64 1.55 0.70
H 0.02 1.64 0.16
H -0.11 1.29 2.59
H 0.73 -0.05 1.79

17
O=C(O)CCCCBr conformer 4, 0.78 kcal/mol
O 2.37 0.06 1.71
C 2.38 0.29 0.53
O 3.51 0.61 -0.14
C 1.18 0.28 -0.38
C -0.10 -0.10 0.34
C -1.29 -0.08 -0.60
C -2.56 -0.46 0.13
Br -4.10 -0.44 -1.06
H 4.22 0.60 0.51
H 1.10 1.26 -0.83
H 1.40 -0.41 -1.19
H 0.02 -1.09 0.79
H -0.26 0.58 1.18
H -1.13 -0.78 -1.43
H -1.41 0.91 -1.04
H -2.80 0.24 0.93
H -2.52 -1.47 0.54

### O=C[C@@H](Br)CCC(F)(F)F

1: O1-C2-C3-Br4 -134°; C2-C3-C5-C6 -63°; C3-C5-C6-C7 -179°; C5-C6-C7-F8 61°, 0.00
2: O1-C2-C3-Br4 -122°; C2-C3-C5-C6 -178°; C3-C5-C6-C7 -67°; C5-C6-C7-F8 -173°, 0.03
3: O1-C2-C3-Br4 -125°; C2-C3-C5-C6 176°; C3-C5-C6-C7 -179°; C5-C6-C7-F8 60°, 0.08
4: O1-C2-C3-Br4 -115°; C2-C3-C5-C6 64°; C3-C5-C6-C7 60°; C5-C6-C7-F8 -71°, 0.09
5: O1-C2-C3-Br4 -120°; C2-C3-C5-C6 71°; C3-C5-C6-C7 176°; C5-C6-C7-F8 -180°, 0.35

16
O=C[C@@H](Br)CCC(F)(F)F conformer 1, 0.00 kcal/mol
O -1.23 -0.23 -2.18
C -1.57 0.76 -1.59
C -0.74 1.39 -0.49
Br -1.96 1.78 0.98
C 0.47 0.58 -0.06
C 0.12 -0.76 0.57
C 1.36 -1.50 1.00
F 2.05 -0.82 1.92
F 2.19 -1.73 -0.03
F 1.05 -2.69 1.54
H -2.52 1.28 -1.81
H -0.43 2.38 -0.84
H 1.05 1.18 0.64
H 1.08 0.42 -0.95
H -0.40 -1.40 -0.14
H -0.50 -0.64 1.45

16
O=C[C@@H](Br)CCC(F)(F)F conformer 2, 0.03 kcal/mol
O 0.62 -1.49 2.68
C 0.97 -0.38 2.36
C 0.72 0.18 0.98
Br 2.50 0.64 0.30
C -0.00 -0.79 0.06
C -0.25 -0.30 -1.36
C -1.23 0.85 -1.46
F -1.52 1.12 -2.73
F -2.38 0.58 -0.83
F -0.74 1.98 -0.91
H 1.49 0.29 3.05
H 0.21 1.14 1.07
H -0.95 -1.04 0.54
H 0.57 -1.71 0.02
H 0.67 0.02 -1.84
H -0.68 -1.11 -1.95

16
O=C[C@@H](Br)CCC(F)(F)F conformer 3, 0.08 kcal/mol
O -1.42 -1.75 2.11
C -0.36 -1.25 2.38
C 0.39 -0.37 1.41
Br 2.16 -1.19 1.24
C -0.30 -0.22 0.07
C 0.43 0.74 -0.86
C -0.29 0.91 -2.17
F -1.53 1.37 -2.01
F -0.39 -0.26 -2.83
F 0.36 1.76 -2.97
H 0.13 -1.41 3.35
H 0.59 0.60 1.88
H -0.39 -1.20 -0.39
H -1.31 0.14 0.27
H 0.51 1.74 -0.41
H 1.43 0.39 -1.08

16
O=C[C@@H](Br)CCC(F)(F)F conformer 4, 0.09 kcal/mol
O -0.49 2.00 1.36
C -0.42 2.06 0.16
C 0.39 1.08 -0.67
Br 1.78 2.20 -1.48
C 1.03 -0.04 0.12
C 0.04 -0.99 0.80
C -0.90 -1.69 -0.15
F -1.81 -0.85 -0.67
F -1.58 -2.66 0.46
F -0.25 -2.24 -1.19
H -0.94 2.84 -0.42
H -0.20 0.74 -1.51
H 1.68 -0.61 -0.55
H 1.65 0.39 0.90
H -0.57 -0.47 1.53
H 0.59 -1.77 1.32

### O=C[C@@H](Br)CCOc1ccccc1

1: O1-C2-C3-Br4 -124°; C2-C3-C5-C6 177°; C3-C5-C6-O7 -58°; C5-C6-O7-C8 -180°; C6-O7-C8-C9 -1°, 0.00
2: O1-C2-C3-Br4 -119°; C2-C3-C5-C6 71°; C3-C5-C6-O7 60°; C5-C6-O7-C8 179°; C6-O7-C8-C9 -179°, 0.38
3: O1-C2-C3-Br4 125°; C2-C3-C5-C6 178°; C3-C5-C6-O7 -60°; C5-C6-O7-C8 -179°; C6-O7-C8-C9 -3°, 0.98
4: O1-C2-C3-Br4 -119°; C2-C3-C5-C6 72°; C3-C5-C6-O7 56°; C5-C6-O7-C8 76°; C6-O7-C8-C9 -174°, 1.47
5: O1-C2-C3-Br4 -125°; C2-C3-C5-C6 175°; C3-C5-C6-O7 -175°; C5-C6-O7-C8 -179°; C6-O7-C8-C9 -1°, 1.83

### O=CCC[C@@H](Br)CCO

1: O1-C2-C3-C4 1°; C2-C3-C4-C5 71°; C3-C4-C5-Br6 76°; C4-C5-C7-C8 65°; C5-C7-C8-O9 54°; hydrogen bond O9-H···O1 2.08 Å, 0.00
2: O1-C2-C3-C4 3°; C2-C3-C4-C5 68°; C3-C4-C5-Br6 63°; C4-C5-C7-C8 -176°; C5-C7-C8-O9 -52°, 1.33
3: O1-C2-C3-C4 2°; C2-C3-C4-C5 -91°; C3-C4-C5-Br6 -63°; C4-C5-C7-C8 81°; C5-C7-C8-O9 -54°; hydrogen bond O9-H···O1 1.95 Å, 1.51
4: O1-C2-C3-C4 -118°; C2-C3-C4-C5 -179°; C3-C4-C5-Br6 64°; C4-C5-C7-C8 172°; C5-C7-C8-O9 -60°, 2.66
5: O1-C2-C3-C4 1°; C2-C3-C4-C5 177°; C3-C4-C5-Br6 -67°; C4-C5-C7-C8 61°; C5-C7-C8-O9 -77°, 3.07

### O=CCC[C@@H](Br)Oc1ccccc1

1: O1-C2-C3-C4 0°; C2-C3-C4-C5 65°; C3-C4-C5-Br6 60°; C4-C5-O7-C8 163°; C5-O7-C8-C9 5°, 0.00
2: O1-C2-C3-C4 3°; C2-C3-C4-C5 -62°; C3-C4-C5-Br6 -175°; C4-C5-O7-C8 163°; C5-O7-C8-C9 -60°, 0.63
3: O1-C2-C3-C4 -2°; C2-C3-C4-C5 67°; C3-C4-C5-Br6 63°; C4-C5-O7-C8 163°; C5-O7-C8-C9 119°, 0.68
4: O1-C2-C3-C4 2°; C2-C3-C4-C5 -178°; C3-C4-C5-Br6 177°; C4-C5-O7-C8 163°; C5-O7-C8-C9 6°, 0.99
5: O1-C2-C3-C4 -132°; C2-C3-C4-C5 65°; C3-C4-C5-Br6 172°; C4-C5-O7-C8 159°; C5-O7-C8-C9 -79°, 1.75

### O=[N+]([O-])CC[C@@H](Br)c1ccc(C(F)(F)F)cc1

1: O1-N2-C4-C5 15°; N2-C4-C5-C6 65°; C4-C5-C6-Br7 60°; C5-C6-C8-C9 -62°; C10-C11-C12-F13 51°, 0.00
2: O1-N2-C4-C5 100°; N2-C4-C5-C6 -66°; C4-C5-C6-Br7 176°; C5-C6-C8-C9 -61°; C10-C11-C12-F13 88°, 0.10
3: O1-N2-C4-C5 83°; N2-C4-C5-C6 174°; C4-C5-C6-Br7 62°; C5-C6-C8-C9 118°; C10-C11-C12-F13 -19°, 1.38
4: O1-N2-C4-C5 -77°; N2-C4-C5-C6 180°; C4-C5-C6-Br7 177°; C5-C6-C8-C9 -55°; C10-C11-C12-F13 148°, 1.60
5: O1-N2-C4-C5 -85°; N2-C4-C5-C6 -178°; C4-C5-C6-Br7 178°; C5-C6-C8-C9 -51°; C10-C11-C12-F13 91°, 1.62